Heats of reaction, computed (gas phase, 298.15 K, ±3 kJ/mol):

| reaction | type | ΔH (kJ/mol) | Gibbs energy of reaction (kJ/mol) |
| --- | --- | --- | --- |
| O=C1NCCC(S)C1Cl + hydrogen chloride, Cl = O=C1CC(S)CCN1 + chlorine, ClCl | reverse of the chlorination of a saturated carbon | 111.4 | 107.6 |
| O=[N+]([O-])c1nc(S)oc1Cl + hydrogen chloride, Cl = O=[N+]([O-])c1coc(S)n1 + chlorine, ClCl | reverse of the chlorination of the aromatic ring | 95.1 | 92.9 |
| ethane, CC + NCC(=O)OCCl = CC(N)C(=O)OCCl + methane, C | reverse of the exchange of groups with methane | -29.0 | -23.0 |
| O=[N+]([O-])c1cccnc1OO + water, O = 2-hydroperoxypyridine, OOc1ccccn1 + nitric acid, O[N+](=O)[O-] | reverse of the nitration of the aromatic ring with nitric acid | 91.3 | 85.2 |
| O=C(OCCl)c1cocn1 + hydrogen chloride, Cl = COC(=O)c1cocn1 + chlorine, ClCl | reverse of the chlorination of a saturated carbon | 116.2 | 113.4 |
| CC(=O)NCC(C)(O)Br = C=C(O)CNC(C)=O + hydrogen bromide, Br | reverse of the addition of hydrogen bromide to the C=C bond | 80.9 | 34.4 |